**Conformers (calculated, gas phase, atoms numbered as in the SMILES, hydrogens last, from a machine-learned potential, ±0.1 kcal/mol)**

N[C@@H](CF)C(=O)NC[C@H]1CO1

conformer	shape	energy above the lowest (kcal/mol)
1	H12-N1-C2-C3 42°; N1-C2-C3-F4 -62°; N1-C2-C5-O6 167°; C2-C5-N7-C8 178°; C5-N7-C8-C9 -91°	0.00
2	H12-N1-C2-C3 68°; N1-C2-C3-F4 -57°; N1-C2-C5-O6 -163°; C2-C5-N7-C8 174°; C5-N7-C8-C9 -82°	0.25
3	H12-N1-C2-C3 69°; N1-C2-C3-F4 -58°; N1-C2-C5-O6 -162°; C2-C5-N7-C8 179°; C5-N7-C8-C9 -84°	0.65
4	H12-N1-C2-C3 83°; N1-C2-C3-F4 53°; N1-C2-C5-O6 -169°; C2-C5-N7-C8 -180°; C5-N7-C8-C9 88°; hydrogen bond N7-H···N1 2.15 Å	1.03
5	H12-N1-C2-C3 131°; N1-C2-C3-F4 -173°; N1-C2-C5-O6 -5°; C2-C5-N7-C8 174°; C5-N7-C8-C9 -81°; hydrogen bond N1-H···O6 2.13 Å	2.21

C#CCOCCc1ccccc1

conformer	shape	energy above the lowest (kcal/mol)
1	C2-C3-O4-C5 -68°; C3-O4-C5-C6 180°; O4-C5-C6-C7 179°; C5-C6-C7-C8 83°	0.00
2	C2-C3-O4-C5 -66°; C3-O4-C5-C6 -173°; O4-C5-C6-C7 67°; C5-C6-C7-C8 94°	0.19
3	C2-C3-O4-C5 -67°; C3-O4-C5-C6 177°; O4-C5-C6-C7 -68°; C5-C6-C7-C8 84°	0.41
4	C2-C3-O4-C5 60°; C3-O4-C5-C6 71°; O4-C5-C6-C7 177°; C5-C6-C7-C8 -89°	0.97
5	C2-C3-O4-C5 -180°; C3-O4-C5-C6 -175°; O4-C5-C6-C7 68°; C5-C6-C7-C8 101°	1.24

NN[C@@H]1CC[C@@H](C(=O)Nc2ccns2)[C@@H]2CCCOC[C@@H](NN)[C@@H]21

conformer	shape	energy above the lowest (kcal/mol)
1	H25-N1-N2-C3 94°; N1-N2-C3-C4 -67°; C5-C6-C7-O8 62°; C6-C7-N9-C10 -179°; C7-N9-C10-C11 -1°; N2 on C3 equatorial; C7 on C6 equatorial; C16 on C15 equatorial; C21 on C24 axial; hydrogen bond N23-H···O19 2.16 Å	0.00
2	H25-N1-N2-C3 87°; N1-N2-C3-C4 -176°; C5-C6-C7-O8 57°; C6-C7-N9-C10 -177°; C7-N9-C10-C11 178°; N2 on C3 equatorial; C7 on C6 equatorial; C16 on C15 equatorial; C21 on C24 axial	2.82
3	H25-N1-N2-C3 95°; N1-N2-C3-C4 -58°; C5-C6-C7-O8 59°; C6-C7-N9-C10 -179°; C7-N9-C10-C11 179°; N2 on C3 equatorial; C7 on C6 equatorial; C16 on C15 equatorial; C21 on C24 axial	2.90
4	H25-N1-N2-C3 -105°; N1-N2-C3-C4 -150°; C5-C6-C7-O8 58°; C6-C7-N9-C10 -176°; C7-N9-C10-C11 178°; N2 on C3 axial; C7 on C6 axial; C16 on C15 axial; C21 on C24 equatorial	4.14
5	H25-N1-N2-C3 109°; N1-N2-C3-C4 42°; C5-C6-C7-O8 59°; C6-C7-N9-C10 -179°; C7-N9-C10-C11 178°; N2 on C3 equatorial; C7 on C6 equatorial; C16 on C15 equatorial; C21 on C24 axial	5.17

NN[C@@H]1CC[C@@H](C(=O)Nc2ccns2)[C@H]2CCCOC[C@@H](NN)[C@@H]21

conformer	shape	energy above the lowest (kcal/mol)
1	H25-N1-N2-C3 86°; N1-N2-C3-C4 -66°; C5-C6-C7-O8 70°; C6-C7-N9-C10 178°; C7-N9-C10-C11 -179°; N2 on C3 axial; C7 on C6 axial; C16 on C15 equatorial; C21 on C24 equatorial	0.00
2	H25-N1-N2-C3 162°; N1-N2-C3-C4 -66°; C5-C6-C7-O8 108°; C6-C7-N9-C10 177°; C7-N9-C10-C11 -178°; N2 on C3 axial; C7 on C6 axial; C16 on C15 equatorial; C21 on C24 equatorial	0.31
3	H25-N1-N2-C3 159°; N1-N2-C3-C4 -67°; C5-C6-C7-O8 55°; C6-C7-N9-C10 -176°; C7-N9-C10-C11 -1°; N2 on C3 axial; C7 on C6 axial; C16 on C15 equatorial; C21 on C24 equatorial	2.99
4	H25-N1-N2-C3 -81°; N1-N2-C3-C4 -63°; C5-C6-C7-O8 -159°; C6-C7-N9-C10 175°; C7-N9-C10-C11 -177°	4.05
5	H25-N1-N2-C3 -30°; N1-N2-C3-C4 -69°; C5-C6-C7-O8 89°; C6-C7-N9-C10 176°; C7-N9-C10-C11 -178°	6.06

NN[C@@H]1CC[C@@H](C(=O)Nc2ccns2)[C@H]2CCCOC[C@@H](NN)[C@H]21

conformer	shape	energy above the lowest (kcal/mol)
1	H25-N1-N2-C3 90°; N1-N2-C3-C4 -51°; C5-C6-C7-O8 15°; C6-C7-N9-C10 -176°; C7-N9-C10-C11 179°; N2 on C3 equatorial; C7 on C6 equatorial; C16 on C15 axial; C21 on C24 equatorial	0.00
2	H25-N1-N2-C3 37°; N1-N2-C3-C4 -52°; C5-C6-C7-O8 174°; C6-C7-N9-C10 -180°; C7-N9-C10-C11 180°; N2 on C3 equatorial; C7 on C6 equatorial; C16 on C15 axial; C21 on C24 equatorial	0.51
3	H25-N1-N2-C3 156°; N1-N2-C3-C4 -72°; C5-C6-C7-O8 27°; C6-C7-N9-C10 -175°; C7-N9-C10-C11 179°	1.73
4	H25-N1-N2-C3 156°; N1-N2-C3-C4 -67°; C5-C6-C7-O8 20°; C6-C7-N9-C10 -176°; C7-N9-C10-C11 179°	2.73
5	H25-N1-N2-C3 -82°; N1-N2-C3-C4 61°; C5-C6-C7-O8 -176°; C6-C7-N9-C10 178°; C7-N9-C10-C11 4°; N2 on C3 equatorial; C7 on C6 equatorial; C16 on C15 axial; C21 on C24 equatorial	3.35

OCCS[C@@]1(F)O[C@@H](Br)S[C@@]2(OCBr)NCS[C@@H]21

conformer	shape	energy above the lowest (kcal/mol)
1	H19-O1-C2-C3 75°; O1-C2-C3-S4 -74°; C2-C3-S4-C5 75°; C3-S4-C5-F6 161°; S10-C11-O12-C13 60°; S4 on C5 equatorial; F6 on C5 axial; Br9 on C8 equatorial; O12 on C11 axial; N15 on C11 equatorial; S17 on C18 equatorial; hydrogen bond O1-H···O7 2.05 Å	0.00
2	H19-O1-C2-C3 -52°; O1-C2-C3-S4 77°; C2-C3-S4-C5 -95°; C3-S4-C5-F6 -48°; S10-C11-O12-C13 61°; S4 on C5 equatorial; F6 on C5 axial; Br9 on C8 equatorial; O12 on C11 axial; N15 on C11 equatorial; S17 on C18 equatorial; hydrogen bond O1-H···O7 2.01 Å	0.49
3	H19-O1-C2-C3 -76°; O1-C2-C3-S4 -177°; C2-C3-S4-C5 -95°; C3-S4-C5-F6 -64°; S10-C11-O12-C13 61°; S4 on C5 equatorial; F6 on C5 axial; Br9 on C8 equatorial; O12 on C11 axial; N15 on C11 equatorial; S17 on C18 equatorial	1.34
4	H19-O1-C2-C3 42°; O1-C2-C3-S4 -51°; C2-C3-S4-C5 -65°; C3-S4-C5-F6 -151°; S10-C11-O12-C13 62°; S4 on C5 equatorial; F6 on C5 axial; Br9 on C8 equatorial; O12 on C11 axial; N15 on C11 equatorial; S17 on C18 equatorial	1.44
5	H19-O1-C2-C3 -70°; O1-C2-C3-S4 179°; C2-C3-S4-C5 89°; C3-S4-C5-F6 -58°; S10-C11-O12-C13 61°; S4 on C5 equatorial; F6 on C5 axial; Br9 on C8 equatorial; O12 on C11 axial; N15 on C11 equatorial; S17 on C18 equatorial	2.12